Calculated conformers (isolated molecules, atoms numbered as in the SMILES, hydrogens last, from a machine-learned potential, ±0.1 kcal/mol)

COC(=O)C1CCCCCC1:

conformer: shape | relative energy (kcal/mol)
1: C1-O2-C3-O4 -1°; O2-C3-C5-C6 158° | 0.00
2: C1-O2-C3-O4 1°; O2-C3-C5-C6 55° | 0.14
3: C1-O2-C3-O4 2°; O2-C3-C5-C6 87° | 0.27
4: C1-O2-C3-O4 0°; O2-C3-C5-C6 19° | 1.22
5: C1-O2-C3-O4 0°; O2-C3-C5-C6 -159° | 1.27

COC(=O)[C@@H]1CCCCC[C@@H]1Cl:

1: C1-O2-C3-O4 4°; O2-C3-C5-C6 -176° | 0.00
2: C1-O2-C3-O4 0°; O2-C3-C5-C6 -47° | 0.48
3: C1-O2-C3-O4 0°; O2-C3-C5-C6 -68° | 1.22
4: C1-O2-C3-O4 1°; O2-C3-C5-C6 -90° | 1.25
5: C1-O2-C3-O4 5°; O2-C3-C5-C6 -169° | 1.47